## Computed geometry (gas phase, Å, at the energy minimum)

### COC[C@H](F)C#N, C4H6FNO

Rotational constants (GHz): 5.976, 1.395, 1.189

13
C4H6FNO
C 1.572 -1.443 -0.483
O 1.124 -0.238 0.102
C -0.244 -0.039 -0.108
C -0.641 1.207 0.650
F -0.610 0.969 2.004
C -1.999 1.629 0.270
N -3.057 1.946 -0.067
H 2.638 -1.512 -0.295
H 1.068 -2.304 -0.036
H 1.392 -1.447 -1.561
H -0.837 -0.883 0.262
H -0.470 0.104 -1.172
H 0.062 2.011 0.434

### C=C[C@H](Cl)N/C=C/c1ccc(OC)cc1, C12H14ClNO

Rotational constants (GHz): 1.705, 0.174, 0.162

29
C12H14ClNO
C -5.665 -0.714 -1.006
C -4.687 -1.530 -1.392
C -3.250 -1.361 -1.018
Cl -2.606 -3.070 -0.641
N -3.048 -0.460 0.031
C -1.770 -0.022 0.385
C -0.627 -0.321 -0.249
C 0.680 0.235 0.108
C 1.836 -0.429 -0.297
C 3.108 0.030 0.040
C 3.238 1.186 0.801
O 4.424 1.727 1.191
C 5.596 1.049 0.784
C 2.092 1.878 1.203
C 0.839 1.412 0.855
H -6.682 -0.896 -1.318
H -5.476 0.154 -0.391
H -4.895 -2.380 -2.027
H -2.644 -1.071 -1.873
H -3.681 -0.581 0.805
H -1.774 0.636 1.243
H -0.631 -1.052 -1.047
H 1.745 -1.335 -0.882
H 3.974 -0.521 -0.294
H 5.621 0.032 1.178
H 6.427 1.615 1.190
H 5.674 1.016 -0.304
H 2.212 2.787 1.774
H -0.030 1.985 1.151